Bond lengths and angles (computed, gas phase, atoms numbered as in the SMILES, hydrogens last)

**O=C(O)OB(O)[C@@H]1CCCc2ncncc21**

bond	length (Å)
O1=C2	1.198
C2-O3	1.336
C2-O4	1.336
O4-B5	1.402
B5-O6	1.350
B5-C7	1.572
C7-C8	1.544
C8-C9	1.522
C9-C10	1.521
C10-C11	1.501
C11:N12	1.341
N12:C13	1.327
C13:N14	1.334
N14:C15	1.331
C15:C16	1.392
C16-C7	1.513
C16:C11	1.395

angle	value (degrees)
O1-C2-O3	124.8
O1-C2-O4	127.2
O3-C2-O4	108.0
C2-O4-B5	125.9
O4-B5-O6	114.1
O4-B5-C7	126.0
O6-B5-C7	119.9
B5-C7-C8	107.7
B5-C7-C16	112.8
C8-C7-C16	111.4
C7-C8-C9	110.6
C8-C9-C10	110.1
C9-C10-C11	112.1
C10-C11-N12	116.6

**CC(=O)c1ccc(N)cc1S(=O)(=O)N(C#N)C(=O)O**

bond	length (Å)
C1-C2	1.507
C2=O3	1.214
C2-C4	1.488
C4:C5	1.395
C5:C6	1.385
C6:C7	1.394
C7-N8	1.376
C7:C9	1.401
C9:C10	1.385
C10-S11	1.772
S11=O12	1.418
S11=O13	1.428
S11-N14	1.692
N14-C15	1.350
C15#N16	1.158
N14-C17	1.456
C17=O18	1.188
C17-O19	1.310
C10:C4	1.409

angle	value (degrees)
C1-C2-O3	120.8
C1-C2-C4	118.5
O3-C2-C4	120.7
C2-C4-C5	119.1
C2-C4-C10	124.2
C5-C4-C10	116.5
C4-C5-C6	122.5
C5-C6-C7	120.3
C6-C7-N8	121.6
C6-C7-C9	118.3
N8-C7-C9	120.0
C7-C9-C10	120.7
C9-C10-S11	113.6
C9-C10-C4	121.6

**C#CC[C@@H](OC(C)=O)N(C)C**

bond	length (Å)
C1#C2	1.205
C2-C3	1.460
C3-C4	1.523
C4-O5	1.461
O5-C6	1.348
C6-C7	1.500
C6=O8	1.204
C4-N9	1.424
N9-C10	1.455
N9-C11	1.455

angle	value (degrees)
C1-C2-C3	178.6
C2-C3-C4	111.3
C3-C4-O5	105.5
C3-C4-N9	113.0
O5-C4-N9	112.2
C4-O5-C6	117.4
O5-C6-C7	110.5
O5-C6-O8	124.4
C7-C6-O8	125.1
C4-N9-C10	112.1
C4-N9-C11	115.1
C10-N9-C11	110.7

**CC(=O)Oc1cocc1N(C)C**

bond	length (Å)
C1-C2	1.498
C2=O3	1.199
C2-O4	1.357
O4-C5	1.374
C5:C6	1.358
C6:O7	1.358
O7:C8	1.363
C8:C9	1.361
C9-N10	1.398
N10-C11	1.458
N10-C12	1.449
C9:C5	1.438

angle	value (degrees)
C1-C2-O3	126.3
C1-C2-O4	109.9
O3-C2-O4	123.8
C2-O4-C5	119.8
O4-C5-C6	131.9
O4-C5-C9	120.5
C6-C5-C9	107.6
C5-C6-O7	109.2
C6-O7-C8	107.6
O7-C8-C9	110.8
C8-C9-N10	129.0
C8-C9-C5	104.7
N10-C9-C5	126.2
C9-N10-C11	113.8

**CC(=O)CCBN**

bond	length (Å)
C1-C2	1.506
C2=O3	1.213
C2-C4	1.510
C4-C5	1.523
C5-B6	1.578
B6-N7	1.393

angle	value (degrees)
C1-C2-O3	121.8
C1-C2-C4	117.0
O3-C2-C4	121.2
C2-C4-C5	112.3
C4-C5-B6	113.1
C5-B6-N7	121.5

**N[C@H]1C=C[C@@H](CF)C=C1**

bond	length (Å)
N1-C2	1.471
C2-C3	1.498
C3=C4	1.333
C4-C5	1.499
C5-C6	1.522
C6-F7	1.388
C5-C8	1.498
C8=C9	1.333
C9-C2	1.502

angle	value (degrees)
N1-C2-C3	108.4
N1-C2-C9	113.5
C3-C2-C9	111.9
C2-C3-C4	124.0
C3-C4-C5	123.8
C4-C5-C6	109.1
C4-C5-C8	112.5
C6-C5-C8	110.8
C5-C6-F7	109.9
C5-C8-C9	123.4
C8-C9-C2	124.3